Bond dissociation enthalpies, computed (gas phase, 298.15 K, from a machine-learned potential, ±2 kJ/mol):

CC(=S)OC[SiH3]:

bond: radicals formed | bond dissociation enthalpy (kJ/mol)
C-O: CC([O])=S + [CH2][SiH3] | 240.7
C-Si: [CH2]OC(C)=S + [SiH3] | 341.0
C-O: C[C]=S + [O]C[SiH3] | 368.6
Si-H: CC(=S)OC[SiH2] + hydrogen atom, [H] | 378.2
C-C: methyl radical, [CH3] + [SiH3]CO[C]=S | 378.8
C-H: [CH2]C(=S)OC[SiH3] + hydrogen atom, [H] | 382.9
C-H: CC(=S)O[CH][SiH3] + hydrogen atom, [H] | 391.5

CC(=S)OC[Si](C)(C)C:

C-O: CC([O])=S + [CH2][Si](C)(C)C | 246.9
C-O: C[C]=S + C[Si](C)(C)C[O] | 361.8
C-Si: [CH2]OC(C)=S + C[Si](C)C | 365.2
C-C: methyl radical, [CH3] + C[Si](C)(C)CO[C]=S | 375.5
C-H: [CH2]C(=S)OC[Si](C)(C)C + hydrogen atom, [H] | 383.2
C-Si: CC(=S)OC[Si](C)C + methyl radical, [CH3] | 390.2
C-H: CC(=S)O[CH][Si](C)(C)C + hydrogen atom, [H] | 391.7
C-H: [CH2][Si](C)(C)COC(C)=S + hydrogen atom, [H] | 425.2

CC(=S)OCc1ccc(C)cc1:

C-O: CC([O])=S + [CH2]c1ccc(C)cc1 | 215.1
C-H: CC(=S)O[CH]c1ccc(C)cc1 + hydrogen atom, [H] | 360.7
C-H: [CH2]c1ccc(COC(C)=S)cc1 + hydrogen atom, [H] | 374.4
C-C: methyl radical, [CH3] + Cc1ccc(CO[C]=S)cc1 | 375.5
C-H: [CH2]C(=S)OCc1ccc(C)cc1 + hydrogen atom, [H] | 383.4
C-O: C[C]=S + Cc1ccc(C[O])cc1 | 398.9
C-C: [CH2]OC(C)=S + Cc1cc[c]cc1 | 426.9
C-C: CC(=S)OCc1cc[c]cc1 + methyl radical, [CH3] | 433.0
C-H: CC(=S)OCc1c[c]c(C)cc1 + hydrogen atom, [H] | 471.3
C-H: CC(=S)OCc1[c]cc(C)cc1 + hydrogen atom, [H] | 472.3

CC(=S)OCc1ccc(Cl)cc1:

C-O: CC([O])=S + [CH2]c1ccc(Cl)cc1 | 212.7
C-H: CC(=S)O[CH]c1ccc(Cl)cc1 + hydrogen atom, [H] | 359.4
C-C: methyl radical, [CH3] + S=[C]OCc1ccc(Cl)cc1 | 376.2
C-H: [CH2]C(=S)OCc1ccc(Cl)cc1 + hydrogen atom, [H] | 382.1
C-O: C[C]=S + [O]Cc1ccc(Cl)cc1 | 397.3
C-Cl: CC(=S)OCc1cc[c]cc1 + chlorine atom, [Cl] | 404.9
C-C: [CH2]OC(C)=S + Clc1cc[c]cc1 | 426.7
C-H: CC(=S)OCc1[c]cc(Cl)cc1 + hydrogen atom, [H] | 473.5
C-H: CC(=S)OCc1c[c]c(Cl)cc1 + hydrogen atom, [H] | 479.0

CC(=S)OCc1ccc(F)cc1:

C-O: CC([O])=S + [CH2]c1ccc(F)cc1 | 215.3
C-H: CC(=S)O[CH]c1ccc(F)cc1 + hydrogen atom, [H] | 362.0
C-C: methyl radical, [CH3] + Fc1ccc(CO[C]=S)cc1 | 376.2
C-H: [CH2]C(=S)OCc1ccc(F)cc1 + hydrogen atom, [H] | 382.8
C-O: C[C]=S + [O]Cc1ccc(F)cc1 | 398.6
C-C: [CH2]OC(C)=S + Fc1cc[c]cc1 | 428.0
C-H: CC(=S)OCc1[c]cc(F)cc1 + hydrogen atom, [H] | 474.4
C-H: CC(=S)OCc1c[c]c(F)cc1 + hydrogen atom, [H] | 482.5
C-F: CC(=S)OCc1cc[c]cc1 + fluorine atom, [F] | 529.3

CC(=S)OCc1ccc(N)cc1:

C-O: CC([O])=S + [CH2]c1ccc(N)cc1 | 214.3
C-C: methyl radical, [CH3] + Nc1ccc(CO[C]=S)cc1 | 374.2
N-H: CC(=S)OCc1ccc([NH])cc1 + hydrogen atom, [H] | 382.3
C-H: CC(=S)O[CH]c1ccc(N)cc1 + hydrogen atom, [H] | 383.7
C-H: [CH2]C(=S)OCc1ccc(N)cc1 + hydrogen atom, [H] | 383.7
C-O: C[C]=S + Nc1ccc(C[O])cc1 | 400.4
C-C: [CH2]OC(C)=S + Nc1cc[c]cc1 | 431.3
C-N: CC(=S)OCc1cc[c]cc1 + amino radical, [NH2] | 438.0
C-H: CC(=S)OCc1[c]cc(N)cc1 + hydrogen atom, [H] | 472.2
C-H: CC(=S)OCc1c[c]c(N)cc1 + hydrogen atom, [H] | 474.2